# Effects of one substituent (computed, gas phase, 298.15 K, from a machine-learned potential, ±2 kJ/mol)

## Bond dissociation enthalpy

{"substituent": "vinyl", "molecule": "C=CCOCCc1ccccc1", "product": "[CH2]C=C + [O]CCc1ccccc1", "bond_dissociation_enthalpy_kj_per_mol": 297}
{"substituent": "carboxy", "molecule": "O=C(O)COCCc1ccccc1", "product": "[CH2]C(=O)O + [O]CCc1ccccc1", "bond_dissociation_enthalpy_kj_per_mol": 337}
{"substituent": "H", "molecule": "COCCc1ccccc1", "product": "[CH3] + [O]CCc1ccccc1", "bond_dissociation_enthalpy_kj_per_mol": 350}
{"substituent": "ethyl", "molecule": "CCCOCCc1ccccc1", "product": "[CH2]CC + [O]CCc1ccccc1", "bond_dissociation_enthalpy_kj_per_mol": 361}
{"substituent": "tert-butyl", "molecule": "CC(C)(C)COCCc1ccccc1", "product": "[CH2]C(C)(C)C + [O]CCc1ccccc1", "bond_dissociation_enthalpy_kj_per_mol": 366}
{"substituent": "benzyl", "molecule": "c1ccc(CCOCCc2ccccc2)cc1", "product": "[CH2]Cc1ccccc1 + [O]CCc1ccccc1", "bond_dissociation_enthalpy_kj_per_mol": 367}
{"substituent": "methylsulfonyl", "molecule": "CS(=O)(=O)COCCc1ccccc1", "product": "[CH2]S(C)(=O)=O + [O]CCc1ccccc1", "bond_dissociation_enthalpy_kj_per_mol": 373}
{"substituent": "methoxy", "molecule": "COCOCCc1ccccc1", "product": "[CH2]OC + [O]CCc1ccccc1", "bond_dissociation_enthalpy_kj_per_mol": 375}

## Hydrolysis of the C(=O)-O bond with O

{"substituent": "trifluoromethyl", "molecule": "CC(=O)NCC(=O)OCC(F)(F)F", "product": "CC(=O)NCC(=O)O + OCC(F)(F)F", "reaction_enthalpy_kj_per_mol": 5}
{"substituent": "hydroxy", "molecule": "CC(=O)NCC(=O)OCO", "product": "CC(=O)NCC(=O)O + OCO", "reaction_enthalpy_kj_per_mol": 13}
{"substituent": "vinyl", "molecule": "C=CCOC(=O)CNC(C)=O", "product": "C=CCO + CC(=O)NCC(=O)O", "reaction_enthalpy_kj_per_mol": 17}
{"substituent": "benzyl", "molecule": "CC(=O)NCC(=O)OCCc1ccccc1", "product": "CC(=O)NCC(=O)O + OCCc1ccccc1", "reaction_enthalpy_kj_per_mol": 18}
{"substituent": "cyclopropyl", "molecule": "CC(=O)NCC(=O)OCC1CC1", "product": "CC(=O)NCC(=O)O + OCC1CC1", "reaction_enthalpy_kj_per_mol": 19}
{"substituent": "ethyl", "molecule": "CCCOC(=O)CNC(C)=O", "product": "CC(=O)NCC(=O)O + CCCO", "reaction_enthalpy_kj_per_mol": 22}
{"substituent": "isopropyl", "molecule": "CC(=O)NCC(=O)OCC(C)C", "product": "CC(=O)NCC(=O)O + CC(C)CO", "reaction_enthalpy_kj_per_mol": 22}
{"substituent": "tert-butyl", "molecule": "CC(=O)NCC(=O)OCC(C)(C)C", "product": "CC(=O)NCC(=O)O + CC(C)(C)CO", "reaction_enthalpy_kj_per_mol": 22}

## Proton affinity

{"substituent": "hydroxy", "molecule": "N#CC(O)Cc1ccccc1", "product": "[NH+]#CC(O)Cc1ccccc1", "proton_affinity_kj_per_mol": 796}
{"substituent": "H", "molecule": "N#CCCc1ccccc1", "product": "[NH+]#CCCc1ccccc1", "proton_affinity_kj_per_mol": 809}
{"substituent": "phenyl", "molecule": "N#CC(Cc1ccccc1)c1ccccc1", "product": "[NH+]#CC(Cc1ccccc1)c1ccccc1", "proton_affinity_kj_per_mol": 823}
{"substituent": "methoxymethyl", "molecule": "COCC(C#N)Cc1ccccc1", "product": "COCC(C#[NH+])Cc1ccccc1", "proton_affinity_kj_per_mol": 824}
{"substituent": "isopropyl", "molecule": "CC(C)C(C#N)Cc1ccccc1", "product": "CC(C)C(C#[NH+])Cc1ccccc1", "proton_affinity_kj_per_mol": 825}
{"substituent": "cyclobutyl", "molecule": "N#CC(Cc1ccccc1)C1CCC1", "product": "[NH+]#CC(Cc1ccccc1)C1CCC1", "proton_affinity_kj_per_mol": 826}
{"substituent": "4-aminophenyl", "molecule": "N#CC(Cc1ccccc1)c1ccc(N)cc1", "product": "[NH+]#CC(Cc1ccccc1)c1ccc(N)cc1", "proton_affinity_kj_per_mol": 837}